Relaxed molecules: calculated positions (pm); atoms in no particular order

Br1: at (121.6, -37.0, 396.5)
C2: at (271.6, -77.6, -212.7)
H3: at (-300.0, 191.9, 179.0)
C4: at (189.7, 34.0, -14.1)
H5: at (-492.7, 91.5, 74.5)
C6: at (191.9, 50.7, 135.5)
H7: at (-284.1, -183.8, -25.9)
C8: at (-308.4, 6.5, 70.4)
H9: at (-486.1, -53.4, -7.1)
H10: at (30.4, 174.2, -46.1)
H11: at (130.3, -151.7, 178.2)
C12: at (179.8, -6.5, -290.2)
C13: at (98.5, 104.4, -92.9)
H14: at (22.3, 139.4, -290.6)
C15: at (275.8, -56.9, -75.6)
C16: at (-108.2, -127.9, 83.3)
C17: at (97.9, -50.5, 201.6)
H18: at (-54.6, -217.8, 55.4)
C19: at (-246.1, 102.0, 151.7)
C20: at (174.7, -27.2, -432.1)
H21: at (-71.1, 156.8, 260.9)
H22: at (160.5, 151.3, 163.2)
C23: at (93.2, 84.9, -230.0)
N24: at (170.5, -44.0, -546.6)
N25: at (-435.9, 29.6, 19.3)
C26: at (-237.7, -109.0, 37.0)
C27: at (-116.8, 82.3, 197.0)
H28: at (338.7, -147.7, -260.1)
C29: at (-45.5, -32.6, 163.0)
H30: at (292.8, 35.5, 173.5)
H31: at (347.3, -111.8, -15.7)

Bonds of each atom but hydrogen, with their lengths:
Br1: C17 196.8
C2: C12 139.6, C15 138.7, H28 108.0
C4: C6 150.5, C13 139.6, C15 139.5
C6: C4 150.5, C17 153.1, H22 109.0, H30 108.9
C8: C19 140.0, N25 139.3, C26 139.5
C12: C2 139.6, C20 143.5, C23 139.6
C13: C4 139.6, H10 108.2, C23 138.6
C15: C2 138.7, C4 139.5, H31 108.2
C16: H18 108.3, C26 138.8, C29 139.2
C17: Br1 196.8, C6 153.1, H11 108.8, C29 149.6
C19: H3 108.3, C8 140.0, C27 138.4
C20: C12 143.5, N24 115.8
C23: C12 139.6, C13 138.6, H14 108.0
N24: C20 115.8
N25: H5 100.5, C8 139.3, H9 100.5
C26: H7 108.2, C8 139.5, C16 138.8
C27: C19 138.4, H21 108.3, C29 139.4
C29: C16 139.2, C17 149.6, C27 139.4

Triple bond: C20#N24
Aromatic bonds: C2:C12, C2:C15, C4:C13, C4:C15, C8:C19, C8:C26, C12:C23, C13:C23, C16:C26, C16:C29, C19:C27, C27:C29

SMILES: N#Cc1ccc(C[C@@H](Br)c2ccc(N)cc2)cc1

Atoms in the order of the SMILES: N24, C20, C12, C2, C15, C4, C6, C17, Br1, C29, C16, C26, C8, N25, C19, C27, C13, C23

H1: at (-134.1, -94.8, 303.7)
S2: at (-272.2, -253.1, 186.5)
H3: at (-96.3, 105.5, 17.9)
C4: at (63.7, -116.8, 38.4)
C5: at (-132.0, -147.8, 209.3)
C6: at (-53.3, 86.4, -80.3)
H7: at (83.0, -59.9, -165.4)
H8: at (256.5, 105.0, -100.6)
H9: at (62.2, 201.1, -226.8)
C10: at (64.2, -12.5, -68.8)
H11: at (150.6, -181.7, 45.1)
H12: at (-133.1, 62.6, -150.3)
C13: at (-33.2, -132.5, 125.1)
H14: at (170.5, 134.6, 52.3)
C15: at (158.8, 109.7, -53.1)
C16: at (48.8, 195.8, -118.9)
H17: at (33.0, 296.0, -79.9)
H18: at (-236.9, -297.5, 65.5)

Bonds of each atom but hydrogen, with their lengths:
S2: C5 176.8, H18 133.6
C4: C10 149.6, H11 108.7, C13 131.0
C5: H1 108.3, S2 176.8, C13 130.7
C6: H3 108.9, C10 154.0, H12 108.8, C16 154.5
C10: C4 149.6, C6 154.0, H7 109.2, C15 155.3
C13: C4 131.0, C5 130.7
C15: H8 108.7, C10 155.3, H14 108.9, C16 154.4
C16: C6 154.5, H9 108.9, C15 154.4, H17 108.7

Double bonds: C4=C13, C5=C13

SMILES: SC=C=CC1CCC1

Atoms in the order of the SMILES: S2, C5, C13, C4, C10, C6, C16, C15

C1: at (-184.3, 6.5, 37.6)
O2: at (154.7, 180.7, 91.3)
F3: at (66.5, -236.8, 177.4)
C4: at (-58.9, -197.2, 142.5)
H5: at (-24.6, 7.5, 188.0)
H6: at (-123.5, 81.7, -167.1)
S7: at (182.2, 59.6, 9.8)
H8: at (219.6, 30.4, -224.4)
H9: at (129.9, 181.9, -187.9)
C10: at (21.5, -14.8, -23.9)
C11: at (-93.2, 80.8, -62.8)
H12: at (305.2, 171.6, -156.9)
H13: at (-242.9, -71.1, -11.1)
H14: at (-126.0, -219.7, 225.4)
F15: at (-96.5, -275.0, 37.0)
H16: at (-248.4, 67.2, 100.8)
C17: at (-57.5, -52.7, 103.2)
H18: at (-70.6, 181.8, -29.0)
C19: at (211.6, 116.4, -158.0)
H20: at (35.2, -99.0, -91.6)

Bonds of each atom but hydrogen, with their lengths:
C1: C11 154.6, H13 108.8, H16 108.6, C17 154.6
O2: S7 148.5
F3: C4 136.1
C4: F3 136.1, H14 109.0, F15 136.4, C17 149.8
S7: O2 148.5, C10 180.3, C19 179.6
C10: S7 180.3, C11 154.3, C17 154.4, H20 108.9
C11: C1 154.6, H6 108.6, C10 154.3, H18 108.9
F15: C4 136.4
C17: C1 154.6, C4 149.8, H5 109.1, C10 154.4
C19: S7 179.6, H8 108.9, H9 108.9, H12 108.7

Double bond: O2=S7

SMILES: C[S@@](=O)[C@@H]1CC[C@H]1C(F)F

Atoms in the order of the SMILES: C19, S7, O2, C10, C11, C1, C17, C4, F3, F15

C1: at (215.5, -29.4, -45.3)
H2: at (-137.9, -209.9, 235.5)
H3: at (46.6, -51.3, 146.0)
H4: at (-121.6, 159.3, 7.8)
F5: at (331.3, 31.5, -381.6)
C6: at (-78.7, 113.3, 97.1)
C7: at (-238.5, -22.2, 233.2)
H8: at (255.5, -56.8, 51.4)
S9: at (41.6, 232.7, 164.9)
H10: at (119.0, 239.1, 55.9)
C11: at (301.9, -17.1, -153.8)
C12: at (29.4, 29.7, -184.1)
H13: at (76.5, 70.7, -391.2)
H14: at (-288.2, -210.4, 146.8)
H15: at (-221.0, 186.1, 250.3)
C16: at (113.8, 42.9, -293.7)
C17: at (78.7, -6.6, -58.6)
C18: at (-122.4, -125.3, 37.7)
H19: at (-191.5, -89.9, -39.4)
C20: at (248.9, 19.0, -276.1)
C21: at (-199.1, -150.7, 166.7)
H22: at (408.0, -34.5, -144.2)
H23: at (-77.5, -217.5, 0.6)
C24: at (-13.3, -20.2, 60.0)
C25: at (-186.2, 96.2, 200.8)
H26: at (-76.5, 47.9, -197.4)
H27: at (-314.3, -26.6, 310.5)

Bonds of each atom but hydrogen, with their lengths:
C1: H8 108.2, C11 139.2, C17 139.3
F5: C20 134.4
C6: H4 109.2, S9 182.6, C24 153.2, C25 150.3
C7: C21 150.0, C25 133.4, H27 108.4
S9: C6 182.6, H10 133.8
C11: C1 139.2, C20 138.1, H22 107.9
C12: C16 139.0, C17 139.6, H26 108.3
C16: C12 139.0, H13 108.0, C20 138.3
C17: C1 139.3, C12 139.6, C24 150.7
C18: H19 109.4, C21 152.2, H23 109.1, C24 153.1
C20: F5 134.4, C11 138.1, C16 138.3
C21: H2 109.5, C7 150.0, H14 109.1, C18 152.2
C24: H3 109.3, C6 153.2, C17 150.7, C18 153.1
C25: C6 150.3, C7 133.4, H15 108.4

Double bond: C7=C25
Aromatic bonds: C1:C11, C1:C17, C11:C20, C12:C16, C12:C17, C16:C20

SMILES: Fc1ccc([C@@H]2CCC=C[C@H]2S)cc1

Atoms in the order of the SMILES: F5, C20, C16, C12, C17, C24, C18, C21, C7, C25, C6, S9, C1, C11

H1: at (250.5, -81.2, 288.2)
H2: at (-137.1, -148.2, 118.8)
C3: at (148.2, -48.3, -33.3)
H4: at (13.0, -146.0, 314.5)
H5: at (185.8, -19.7, -130.7)
C6: at (-199.5, 2.4, -109.9)
O7: at (-311.5, -41.7, -98.6)
H8: at (336.6, -18.8, 64.6)
C9: at (184.8, -82.3, 202.4)
H10: at (-176.7, 171.0, 19.0)
C11: at (233.1, -47.4, 76.9)
H12: at (-116.3, -184.6, -159.2)
C13: at (51.2, -118.6, 217.2)
C14: at (-79.2, -84.4, -137.9)
C15: at (-33.2, -119.8, 107.0)
O16: at (128.7, 290.8, -85.6)
N17: at (27.0, 254.6, -41.9)
O18: at (-55.0, 196.4, -144.9)
H19: at (-260.2, 205.5, -133.7)
C20: at (14.4, -84.5, -19.3)
H21: at (-27.0, -46.2, -225.6)
C22: at (-177.4, 151.4, -88.4)

Bonds of each atom but hydrogen, with their lengths:
C3: H5 108.3, C11 139.1, C20 139.3
C6: O7 120.9, C14 151.0, C22 152.2
O7: C6 120.9
C9: H1 108.1, C11 138.9, C13 139.2
C11: C3 139.1, H8 108.1, C9 138.9
C13: H4 108.1, C9 139.2, C15 138.8
C14: C6 151.0, H12 109.0, C20 151.1, H21 109.0
C15: H2 108.4, C13 138.8, C20 139.5
O16: N17 116.5
N17: O16 116.5, O18 143.9
O18: N17 143.9, C22 142.1
C20: C3 139.3, C14 151.1, C15 139.5
C22: C6 152.2, H10 109.2, O18 142.1, H19 108.8

Double bonds: C6=O7, O16=N17
Aromatic bonds: C3:C11, C3:C20, C9:C11, C9:C13, C13:C15, C15:C20

SMILES: O=NOCC(=O)Cc1ccccc1

Atoms in the order of the SMILES: O16, N17, O18, C22, C6, O7, C14, C20, C15, C13, C9, C11, C3

C1: at (183.6, 151.7, -70.5)
C2: at (-66.1, 67.1, 288.4)
H3: at (-116.7, -137.9, -318.5)
H4: at (71.0, -220.3, 70.7)
S5: at (104.3, 147.4, -231.7)
H6: at (188.6, -155.5, 277.6)
H7: at (-105.4, 147.3, 349.4)
C8: at (21.4, -7.1, -206.2)
C9: at (32.4, -139.5, 131.4)
H10: at (-130.9, 38.9, -361.2)
C11: at (-132.1, 30.4, 171.7)
O12: at (212.3, 127.8, -331.2)
C13: at (-83.5, -73.1, 91.7)
H14: at (249.8, 65.5, -62.9)
C15: at (50.0, 0.7, 326.8)
H16: at (101.4, 29.3, 417.4)
H17: at (87.4, -89.3, -181.1)
H18: at (108.1, 149.5, 8.0)
C19: at (-101.2, -35.3, -288.6)
H20: at (-117.9, -203.6, -74.5)
C21: at (-150.1, -105.3, -39.5)
H22: at (-222.5, 82.5, 142.4)
H23: at (241.4, 243.7, -65.8)
C24: at (-114.8, -1.4, -143.3)
H25: at (-258.5, -109.1, -27.0)
C26: at (98.9, -103.0, 248.2)
H27: at (-151.2, 98.5, -121.9)

Bonds of each atom but hydrogen, with their lengths:
C1: S5 179.7, H14 109.0, H18 108.9, H23 108.8
C2: H7 108.2, C11 139.0, C15 139.2
S5: C1 179.7, C8 177.2, O12 148.1
C8: S5 177.2, H17 108.4, C19 150.4, C24 150.1
C9: H4 108.2, C13 139.3, C26 139.3
C11: C2 139.0, C13 139.6, H22 108.4
O12: S5 148.1
C13: C9 139.3, C11 139.6, C21 150.6
C15: C2 139.2, H16 108.0, C26 139.0
C19: H3 108.0, C8 150.4, H10 108.0, C24 149.8
C21: C13 150.6, H20 109.2, C24 151.0, H25 109.2
C24: C8 150.1, C19 149.8, C21 151.0, H27 108.5
C26: H6 108.0, C9 139.3, C15 139.0

Double bond: S5=O12
Aromatic bonds: C2:C11, C2:C15, C9:C13, C9:C26, C11:C13, C15:C26

SMILES: C[S@@](=O)[C@@H]1C[C@H]1Cc1ccccc1

Atoms in the order of the SMILES: C1, S5, O12, C8, C19, C24, C21, C13, C11, C2, C15, C26, C9